**Bonds broken and formed (calculated, isolated molecules, 298.15 K, bond dissociation enthalpies in kcal/mol, ±0.5 kcal/mol)**

NCOc1cncnn1 + water (O) -> hydroxylamine (NO) + COc1cncnn1; broken N-C in NCOc1cncnn1 92.5, O-H in water (O) 118.6; formed N-O in hydroxylamine (NO) 63.6, C-H in COc1cncnn1 99.4; ΔH 211.1 - 163.0 = 48.1 kcal/mol

NCc1cnn[nH]1 + hydrogen peroxide (OO) -> NC(O)c1cnn[nH]1 + water (O); broken C-H in NCc1cnn[nH]1 84.0, O-O in hydrogen peroxide (OO) 50.1; formed C-O in NC(O)c1cnn[nH]1 84.5, H-O in water (O) 118.6; ΔH 134.1 - 203.1 = -69.0 kcal/mol

NCc1cnno1 + hydrogen ([H][H]) -> Cc1cnno1 + ammonia (N); broken C-N in NCc1cnno1 73.7, H-H in hydrogen ([H][H]) 104.1; formed C-H in Cc1cnno1 91.1, N-H in ammonia (N) 107.2; ΔH 177.8 - 198.3 = -20.5 kcal/mol